Reaction enthalpies from bond strengths (calculated, isolated molecules, 298.15 K, bond dissociation enthalpies in kJ/mol, from a machine-learned potential, ±2 kJ/mol)

O=C(CO)C(O)O + [H][H] -> O=CCO + OCO; broken C-C in O=C(CO)C(O)O 353.4, H-H in [H][H] 435.4; formed C-H in O=CCO 382.7, C-H in OCO 411.2; ΔH 788.8 - 793.9 = -5.1 kJ/mol

CC(=O)C(O)C(=O)CCC(=O)O + O -> OO + CC(=O)CC(=O)CCC(=O)O; broken O-C in CC(=O)C(O)C(=O)CCC(=O)O 377.3, O-H in O 496.4; formed O-O in OO 209.5, C-H in CC(=O)CC(=O)CCC(=O)O 388.2; ΔH 873.7 - 597.7 = 276.0 kJ/mol

Nc1cnc(C(=O)O)nc1 + OO -> O=C(O)O + Nc1cnc(O)nc1; broken C-C in Nc1cnc(C(=O)O)nc1 422.8, O-O in OO 209.5; formed C-O in O=C(O)O 465.2, C-O in Nc1cnc(O)nc1 488.6; ΔH 632.3 - 953.8 = -321.5 kJ/mol

CCCc1cccc(CO)c1 + O -> CCC(O)c1cccc(CO)c1 + [H][H]; broken C-H in CCCc1cccc(CO)c1 367.6, O-H in O 496.4; formed C-O in CCC(O)c1cccc(CO)c1 351.5, H-H in [H][H] 435.4; ΔH 864.0 - 786.9 = 77.1 kJ/mol

CSCC(=O)N(C)CO + F -> CSCC(=O)F + CNCO; broken C-N in CSCC(=O)N(C)CO 392.7, F-H in F 570.3; formed C-F in CSCC(=O)F 501.8, N-H in CNCO 399.9; ΔH 963.0 - 901.7 = 61.3 kJ/mol